Relaxed molecules, calculated positions (Å). Atoms in the order of the SMILES, hydrogens last

atom,x (Å),y (Å),z (Å)
C1,2.293,-0.577,-1.101
C2,1.734,-1.126,-0.023
C3,2.215,-0.893,1.377
C4,0.565,-2.033,-0.129
O5,-0.176,-2.054,-1.345
C6,-0.825,-1.533,-0.187
C7,-1.163,-0.088,-0.174
C8,-0.830,0.750,-1.234
C9,-1.142,2.104,-1.189
C10,-1.786,2.598,-0.071
F11,-2.087,3.908,-0.019
C12,-2.141,1.792,0.995
C13,-1.827,0.441,0.933
H14,1.906,-0.781,-2.089
H15,3.144,0.082,-1.009
H16,2.472,-1.835,1.864
H17,1.432,-0.423,1.975
H18,3.091,-0.250,1.387
H19,0.702,-3.014,0.319
H20,-1.592,-2.187,0.218
H21,-0.333,0.334,-2.097
H22,-0.894,2.769,-2.003
H23,-2.654,2.220,1.845
H24,-2.103,-0.207,1.755

Bonds of each atom but hydrogen, with their lengths:
C1: C2 1.333, H14 1.081, H15 1.080
C2: C1 1.333, C3 1.499, C4 1.483
C3: C2 1.499, H16 1.091, H17 1.092, H18 1.087
C4: C2 1.483, O5 1.424, C6 1.478, H19 1.087
O5: C4 1.424, C6 1.426
C6: C4 1.478, O5 1.426, C7 1.484, H20 1.086
C7: C6 1.484, C8 1.392, C13 1.395
C8: C7 1.392, C9 1.390, H21 1.079
C9: C8 1.390, C10 1.382, H22 1.080
C10: C9 1.382, F11 1.345, C12 1.383
F11: C10 1.345
C12: C10 1.383, C13 1.388, H23 1.081
C13: C7 1.395, C12 1.388, H24 1.082

Double bond: C1=C2
Aromatic bonds: C7:C8, C7:C13, C8:C9, C9:C10, C10:C12, C12:C13

SMILES: C=C(C)[C@@H]1O[C@@H]1c1ccc(F)cc1

atom,x (Å),y (Å),z (Å)
O1,-1.280,0.348,3.933
C2,-1.335,1.377,3.306
O3,-0.765,2.515,3.735
C4,-2.034,1.546,1.986
C5,-1.641,0.513,0.953
N6,-1.514,-0.902,1.277
C7,-0.304,-0.137,0.941
C8,0.374,-0.462,-0.337
C9,-0.260,-1.250,-1.298
C10,0.362,-1.518,-2.509
C11,1.624,-0.988,-2.740
N12,2.286,-1.267,-4.019
O13,1.683,-1.951,-4.834
O14,3.402,-0.798,-4.195
C15,2.283,-0.212,-1.801
C16,1.646,0.048,-0.596
H17,-0.368,2.317,4.594
H18,-1.847,2.546,1.600
H19,-3.105,1.459,2.184
H20,-2.094,0.689,-0.015
H21,-1.550,-1.017,2.285
H22,0.359,0.115,1.761
H23,-1.233,-1.662,-1.076
H24,-0.107,-2.128,-3.265
H25,3.267,0.172,-2.021
H26,2.146,0.649,0.152

Bonds of each atom but hydrogen, with their lengths:
O1: C2 1.206
C2: O1 1.206, O3 1.343, C4 1.503
O3: C2 1.343, H17 0.967
C4: C2 1.503, C5 1.513, H18 1.088, H19 1.093
C5: C4 1.513, N6 1.457, C7 1.487, H20 1.083
N6: C5 1.457, C7 1.470, H21 1.015
C7: C5 1.487, N6 1.470, C8 1.483, H22 1.084
C8: C7 1.483, C9 1.395, C16 1.395
C9: C8 1.395, C10 1.388, H23 1.080
C10: C9 1.388, C11 1.388, H24 1.079
C11: C10 1.388, N12 1.467, C15 1.385
N12: C11 1.467, O13 1.223, O14 1.223
O13: N12 1.223
O14: N12 1.223
C15: C11 1.385, C16 1.388, H25 1.079
C16: C8 1.395, C15 1.388, H26 1.082

Double bonds: O1=C2, N12=O13
Aromatic bonds: C8:C9, C8:C16, C9:C10, C10:C11, C11:C15, C15:C16

SMILES: O=C(O)C[C@@H]1N[C@H]1c1ccc([N+](=O)[O-])cc1